A distorted molecule: calculated forces (eV/Å, ±0.009) and positions (Å); atoms in the order of the SMILES, hydrogens last

COCC(=O)N(C)COC(C)=O

Energy above the relaxed shape: 1.517 eV

| atom | Fx (eV/Å) | Fy (eV/Å) | Fz (eV/Å) | x (Å) | y (Å) | z (Å) |
| --- | --- | --- | --- | --- | --- | --- |
| C1 | -3.884 | 0.326 | 0.119 | 1.804 | -2.150 | -2.150 |
| O2 | 2.902 | -0.519 | -1.273 | 0.703 | -1.163 | -1.934 |
| C3 | -3.136 | -1.742 | -1.394 | -0.195 | -1.609 | -1.009 |
| C4 | 1.042 | -3.021 | -0.223 | -1.351 | -0.574 | -0.883 |
| O5 | -1.074 | -0.737 | -0.151 | -2.514 | -0.897 | -0.965 |
| N6 | 2.607 | 3.328 | 1.312 | -1.005 | 0.662 | -0.687 |
| C7 | 2.362 | 2.702 | 1.514 | -2.078 | 1.619 | -0.557 |
| C8 | -1.276 | -0.544 | -3.527 | 0.388 | 1.163 | -0.249 |
| O9 | -0.505 | 0.679 | 3.597 | 0.390 | 1.536 | 1.040 |
| C10 | 0.576 | 1.076 | -0.019 | 0.581 | 0.560 | 2.020 |
| C11 | 3.597 | 0.585 | -3.778 | 0.474 | 1.155 | 3.479 |
| O12 | -0.376 | 0.424 | 0.542 | 0.908 | -0.559 | 1.724 |
| H13 | -0.309 | -0.161 | 0.321 | 1.407 | -3.046 | -2.626 |
| H14 | 0.852 | -0.412 | 1.563 | 2.248 | -2.369 | -1.235 |
| H15 | 1.785 | 1.490 | -1.538 | 2.451 | -1.757 | -2.831 |
| H16 | 0.695 | -0.144 | 1.081 | 0.199 | -1.818 | -0.050 |
| H17 | 0.430 | 1.393 | 0.839 | -0.679 | -2.582 | -1.415 |
| H18 | -1.413 | -0.322 | -0.999 | -2.825 | 1.402 | -1.243 |
| H19 | -0.995 | -1.236 | 0.187 | -1.584 | 2.631 | -0.788 |
| H20 | 0.074 | -0.368 | -0.818 | -2.457 | 1.717 | 0.488 |
| H21 | 0.075 | -2.016 | 1.050 | 0.549 | 2.139 | -0.870 |
| H22 | -0.433 | 0.767 | -0.544 | 1.114 | 0.341 | -0.388 |
| H23 | -0.790 | -1.474 | -0.019 | 1.166 | 2.064 | 3.540 |
| H24 | -3.252 | 0.926 | 0.676 | -0.462 | 1.487 | 3.636 |
| H25 | 0.450 | -1.002 | 1.481 | 0.765 | 0.347 | 4.062 |